**Enthalpies of isomers (computed, isolated molecules, 298.15 K, ±0.3 kcal/mol)**

C12H21NO

isomer: ΔH relative to the lowest isomer listed (kcal/mol)
CC(=O)N[C@@H]1CC[C@H]2CCC[C@H]2CC1: 0.0
CC(=O)NC1CC[C@@H]2CCC[C@H]2CC1: 1.2
CC(=O)N[C@H]1CC[C@H]2CCC[C@H]2CC1: 2.0

C12H20N4O3

CC(C)[C@@H]1COCO[C@H]1N(C)c1nc2c(o1)NCN2: 0.0
CC(C)[C@@H]1COCO[C@@H]1N(C)c1nc2c(o1)NCN2: 3.4

C3H2BrClN2

Clc1nc(Br)c[nH]1: 0.0
Clc1c[nH]c(Br)n1: 0.1
Clc1cc(Br)[nH]n1: 11.5
Clc1cc(Br)n[nH]1: 11.9

C8H10O3

C=C[C@@H]1COC(=O)[C@H]1[C@@H]1CO1: 0.0
C=C[C@@H]1COC(=O)[C@H]1[C@H]1CO1: 0.1
C=C[C@@H]1COC(=O)[C@@H]1[C@@H]1CO1: 0.4
C=C[C@@H]1COC(=O)[C@@H]1[C@H]1CO1: 1.3